Conformers, calculated (isolated molecules, atoms numbered as in the SMILES, hydrogens last, ±0.004 eV)

**COC(=O)[C@H](O)/C=C/C(=O)CCO**

conformer: shape | ΔE (eV)
- 1: C1-O2-C3-O4 1°; O2-C3-C5-O6 -177°; C3-C5-O6-H18 -2°; C3-C5-C7-C8 119°; C7-C8-C9-O10 1°; hydrogen bond O6-H···O4 2.04 Å; hydrogen bond O13-H···O10 2.15 Å | 0.000
- 2: C1-O2-C3-O4 1°; O2-C3-C5-O6 -175°; C3-C5-O6-H18 -5°; C3-C5-C7-C8 119°; C7-C8-C9-O10 0°; hydrogen bond O6-H···O4 2.04 Å | 0.116
- 3: C1-O2-C3-O4 -1°; O2-C3-C5-O6 -10°; C3-C5-O6-H18 20°; C3-C5-C7-C8 128°; C7-C8-C9-O10 180°; hydrogen bond O13-H···O10 2.13 Å | 0.127
- 4: C1-O2-C3-O4 1°; O2-C3-C5-O6 -175°; C3-C5-O6-H18 -3°; C3-C5-C7-C8 120°; C7-C8-C9-O10 1°; hydrogen bond O6-H···O4 2.04 Å | 0.146
- 5: C1-O2-C3-O4 1°; O2-C3-C5-O6 -173°; C3-C5-O6-H18 -8°; C3-C5-C7-C8 118°; C7-C8-C9-O10 8°; hydrogen bond O6-H···O4 2.05 Å | 0.156

**COC(=O)[C@H](O)/C=C\C(=O)CCO**

- 1: C1-O2-C3-O4 -3°; O2-C3-C5-O6 -28°; C3-C5-O6-H18 -60°; C3-C5-C7-C8 55°; C7-C8-C9-O10 29°; hydrogen bond O6-H···O10 2.00 Å; hydrogen bond O13-H···O4 1.96 Å | 0.000
- 2: C1-O2-C3-O4 1°; O2-C3-C5-O6 -64°; C3-C5-O6-H18 62°; C3-C5-C7-C8 -59°; C7-C8-C9-O10 -21°; hydrogen bond O13-H···O4 2.01 Å | 0.049
- 3: C1-O2-C3-O4 0°; O2-C3-C5-O6 -62°; C3-C5-O6-H18 58°; C3-C5-C7-C8 -68°; C7-C8-C9-O10 -3°; hydrogen bond O13-H···O10 2.16 Å | 0.064
- 4: C1-O2-C3-O4 0°; O2-C3-C5-O6 -178°; C3-C5-O6-H18 166°; C3-C5-C7-C8 -166°; C7-C8-C9-O10 -19°; hydrogen bond O6-H···O10 2.01 Å; hydrogen bond O13-H···O10 2.20 Å | 0.126
- 5: C1-O2-C3-O4 -1°; O2-C3-C5-O6 177°; C3-C5-O6-H18 5°; C3-C5-C7-C8 -100°; C7-C8-C9-O10 11°; hydrogen bond O6-H···O4 2.02 Å | 0.139

**O=C(CC1CC1)[C@H]1CCCCS1**

- 1: O1-C2-C3-C4 130°; C2-C3-C4-C5 -144°; O1-C2-C7-C8 2°; C2 on C7 equatorial | 0.000
- 2: O1-C2-C3-C4 -11°; C2-C3-C4-C5 -156°; O1-C2-C7-C8 -11°; C2 on C7 equatorial | 0.013
- 3: O1-C2-C3-C4 -14°; C2-C3-C4-C5 -158°; O1-C2-C7-C8 91°; C2 on C7 equatorial | 0.037
- 4: O1-C2-C3-C4 -92°; C2-C3-C4-C5 -162°; O1-C2-C7-C8 79°; C2 on C7 equatorial | 0.063
- 5: O1-C2-C3-C4 -135°; C2-C3-C4-C5 -92°; O1-C2-C7-C8 -39°; C2 on C7 equatorial | 0.074

**C#CCc1ccc(CC#C)[nH]1**

- 1: C2-C3-C4-C5 -160°; C6-C7-C8-C9 147° | 0.000
- 2: C2-C3-C4-C5 -155°; C6-C7-C8-C9 -156° | 0.001
- 3: C2-C3-C4-C5 160°; C6-C7-C8-C9 159° | 0.001

**CC(C)c1cccnc1C1CCC1**

- 1: C1-C2-C4-C5 -71°; N8-C9-C10-C11 109° | 0.000
- 2: C1-C2-C4-C5 -85°; N8-C9-C10-C11 7° | 0.003
- 3: C1-C2-C4-C5 59°; N8-C9-C10-C11 -103° | 0.034
- 4: C1-C2-C4-C5 -114°; N8-C9-C10-C11 -55° | 0.061
- 5: C1-C2-C4-C5 -124°; N8-C9-C10-C11 -20° | 0.115

**O[C@H]1CCN[C@H](F)C1**

- 1: H9-O1-C2-C3 62°; O1 on C2 axial; F7 on C6 equatorial | 0.000
- 2: H9-O1-C2-C3 177°; O1 on C2 equatorial; F7 on C6 axial | 0.015
- 3: H9-O1-C2-C3 62°; O1 on C2 axial; F7 on C6 equatorial | 0.048
- 4: H9-O1-C2-C3 68° | 0.053
- 5: H9-O1-C2-C3 -54°; O1 on C2 axial; F7 on C6 equatorial | 0.118